Isomers, computed (isolated molecules, 298.15 K)

C11H14N2O2 (±0.03 eV)

| isomer | enthalpy above the lowest of these (eV) |
| --- | --- |
| NC(=O)[C@H]1CCCc2cccnc2OC1 | 0.000 |
| CN1CC[C@H]1O[C@@H](C=O)c1cccnc1 | 2.219 |
| C=C[C@H](CC)c1ncc(N)cc1C(=O)O | 0.226 |
| O=C(Oc1ccnnc1)C1CCCCC1 | 1.058 |
| COCC(=O)[C@H]1CCc2cnncc2C1 | 1.794 |

C14H21N3O2 (±0.013 eV)

| isomer | enthalpy above the lowest of these (eV) |
| --- | --- |
| O=C(Nc1cnco1)[C@H]1NC[C@@H]2CCCCCC[C@@H]21 | 0.000 |
| O=C(Nc1cnco1)[C@H]1NC[C@@H]2CCCCCC[C@H]21 | 0.111 |
| O=C(Nc1cnco1)[C@H]1NC[C@H]2CCCCCC[C@H]21 | 0.156 |
| O=C(Nc1cnco1)[C@H]1NC[C@H]2CCCCCC[C@@H]21 | 0.021 |

C6H11NO3 (±0.02 eV)

| isomer | enthalpy above the lowest of these (eV) |
| --- | --- |
| C=C(C)C(O)(O)CC(N)=O | 0.000 |
| N[C@](O)(C[C@@H]1CO1)[C@H]1CO1 | 2.678 |
| C=C(C)C[C@](N)(O)C(=O)O | 0.217 |
| CC(=O)CC[C@](N)(O)C=O | 0.489 |
| N#C[C@](O)(CO)CCCO | 1.019 |
| C=CC[C@](N)(O)CC(=O)O | 0.158 |
| C=C[C@](O)(CC(N)=O)OC | 0.600 |
| C=C(C)CC(O)(O)C(N)=O | 0.063 |
| COCC(O)(O)CCC#N | 0.927 |
| C=CC[C@](N)(O)OC(C)=O | 0.279 |
| N#CCC(O)(O)CCCO | 0.485 |
| COC[C@](O)(C#N)CCO | 1.483 |

C9H11OP (±0.009 eV)

| isomer | enthalpy above the lowest of these (eV) |
| --- | --- |
| C#CC(=O)/C(=C/C=C)P(C)C | 0.000 |
| C#CC(=O)/C(=C\C=C)P(C)C | 0.131 |